Acidities (computed, isolated molecules, 298.15 K, ±2 kJ/mol):

**CC(=O)c1cc(B(O)O)no1**

| ion formed | atom | deprotonation enthalpy (kJ/mol) |
| --- | --- | --- |
| CC(=O)c1cc(B([O-])O)no1 | O | 1448 |
| [CH2-]C(=O)c1cc(B(O)O)no1 | C | 1473 |

**CC(=O)c1cc(Br)no1**

| ion formed | atom | deprotonation enthalpy (kJ/mol) |
| --- | --- | --- |
| [CH2-]C(=O)c1cc(Br)no1 | C | 1459 |

**CC(=O)c1cc(C(C)C)no1**

| ion formed | atom | deprotonation enthalpy (kJ/mol) |
| --- | --- | --- |
| [CH2-]C(=O)c1cc(C(C)C)no1 | C | 1486 |

**CC(=O)c1cc(C(F)(F)F)no1**

| ion formed | atom | deprotonation enthalpy (kJ/mol) |
| --- | --- | --- |
| [CH2-]C(=O)c1cc(C(F)(F)F)no1 | C | 1447 |

**CC(=O)c1cc(C(N)=O)no1**

| ion formed | atom | deprotonation enthalpy (kJ/mol) |
| --- | --- | --- |
| CC(=O)c1cc(C([NH-])=O)no1 | N | 1463 |
| [CH2-]C(=O)c1cc(C(N)=O)no1 | C | 1465 |

**CC(=O)c1cc(C2CC2)no1**

| ion formed | atom | deprotonation enthalpy (kJ/mol) |
| --- | --- | --- |
| [CH2-]C(=O)c1cc(C2CC2)no1 | C | 1485 |